**Enthalpies of isomers (computed, isolated molecules, 298.15 K)**

C7H7NO4 (±0.01 eV):

isomer	enthalpy above the lowest of these (eV)
COC(=O)C(=O)/C=C\[C@@H](O)C#N	0.003
COC(=O)C(=O)/C=C/[C@@H](O)C#N	0.000

C8H13ClN4O3 (±0.011 eV):

isomer	enthalpy above the lowest of these (eV)
Nc1c(NO)cn([C@@H](N)CO)c1/C(Cl)=C\O	0.000
Nc1c(NO)cn([C@@H](N)CO)c1/C(Cl)=C/O	0.050

C5H5ClF3NO2 (±0.01 eV):

isomer	enthalpy above the lowest of these (eV)
O=C(CCCl)O/N=C\C(F)(F)F	0.081
O=C(CCCl)O/N=C/C(F)(F)F	0.000

C8H12N2O5 (±0.03 eV):

isomer	enthalpy above the lowest of these (eV)
CC(=O)[C@@H]1C[C@@H]([N+](=O)[O-])C[C@H](/C=N/O)O1	5.679
CC(=O)OCNC(=O)[C@@H](CC=O)C(N)=O	0.000
O=C(O)C[C@@H](C(=O)NCC1CC1)[N+](=O)[O-]	3.726
COC(=O)OC(=O)[C@@H]1[C@@H](N)[C@H]1/C(C)=N\O	3.108

C8H10F3NO3 (±0.011 eV):

isomer	enthalpy above the lowest of these (eV)
CC(C)[C@@H]1C(=O)NC(=O)[C@H]1OC(F)(F)F	0.000
CC(C)[C@@H]1C(=O)NC(=O)[C@@H]1OC(F)(F)F	0.020

C8H10ClNOS (±0.01 eV):

isomer	enthalpy above the lowest of these (eV)
CO/C(Cc1cccs1)=N\CCl	0.186
CO/C(Cc1cccs1)=N/CCl	0.000

C5H3N3O (±0.018 eV):

isomer	enthalpy above the lowest of these (eV)
N#Cc1cc(C=O)[nH]n1	0.822
c1cc2ncoc2nn1	1.119
N#C[C@@H]1NC(=O)[C@H]1C#N	0.986
N#Cc1nccc(O)n1	0.000
c1ncc2ocnc2n1	0.271
C=Cc1nnc(C#N)o1	1.694
c1ncc2oncc2n1	1.491
N#Cc1cc(C=O)n[nH]1	0.875
c1nnc2ccoc2n1	1.398
N#Cc1ccc(O)nn1	1.007
c1cc2cnoc2nn1	2.352
c1cc2nnoc2cn1	1.695

C12H9N3O (±0.03 eV):

isomer	enthalpy above the lowest of these (eV)
COc1ccc(-c2ccnc(C#N)n2)cc1	1.606
CC(=O)Nc1ccc2ccc(C#N)cc2n1	0.000
CC(=O)c1cc(-c2ccc(C#N)cc2)n[nH]1	1.130
CC(=O)c1cc(-c2ccc(C#N)cc2)[nH]n1	1.236